Enthalpies of isomers, calculated (isolated molecules, 298.15 K, from a machine-learned potential, ±0.4 kcal/mol)

C8H12FNO:

isomer	ΔH relative to the lowest isomer listed (kcal/mol)
C=C[C@@H](F)N/C=C\CC(C)=O	30.2
NC(=O)[C@@H]1C=CCC[C@H]1CF	0.0
CC#CC/N=C(\CCF)OC	60.1

C3H3BrF3NO:

isomer	ΔH relative to the lowest isomer listed (kcal/mol)
O/N=C(\CBr)C(F)(F)F	11.2
FC(F)(F)O[C@@H]1N[C@H]1Br	0.0
O=N[C@@H](Br)CC(F)(F)F	22.8
O=N[C@@H](CBr)C(F)(F)F	25.9

C7H15NO:

isomer	ΔH relative to the lowest isomer listed (kcal/mol)
CC(=O)[C@@H](C)CN(C)C	28.4
CC[C@@H](C)CNC(C)=O	3.7
CC(C)[C@@H](C)CC(N)=O	0.0
CC(=O)C[C@@H](C)N(C)C	28.6
CC[C@@H](C)CCC(N)=O	0.9
CCC[C@@H](C)NC(C)=O	2.4

C12H10ClF3O2:

isomer	ΔH relative to the lowest isomer listed (kcal/mol)
O=C(/C=C/c1ccc(C(F)(F)F)cc1)OCCCl	0.0
O=C(/C=C\c1ccc(C(F)(F)F)cc1)OCCCl	4.6

C17H27N3O2Si:

isomer	ΔH relative to the lowest isomer listed (kcal/mol)
C[Si](C)(C)OC/C(=N/c1cccnc1)[C@@]12CCN[C@H]1COCC2	14.2
C[Si](C)(C)OC/C(=N\c1cccnc1)[C@@]12CCN[C@H]1COCC2	7.6
C[Si](C)(C)OC/C(=N/c1cccnc1)[C@@]12CCN[C@@H]1COCC2	5.1
C[Si](C)(C)OC/C(=N\c1cccnc1)[C@@]12CCN[C@@H]1COCC2	0.0

C17H31N5O2:

isomer	ΔH relative to the lowest isomer listed (kcal/mol)
NC(=O)[C@@H]1CN[C@]2(NCN[C@H]3CCCC[C@@H]4CC[C@@H]43)NCOC[C@H]12	2.0
NC(=O)[C@@H]1CN[C@]2(NCN[C@@H]3CCCC[C@@H]4CC[C@H]43)NCOC[C@H]12	1.1
NC(=O)[C@@H]1CN[C@@]2(NCN[C@H]3CCCC[C@@H]4CC[C@@H]43)NCOC[C@@H]12	0.0
NC(=O)[C@@H]1CN[C@]2(NCN[C@H]3CCCC[C@@H]4CC[C@H]43)NCOC[C@@H]12	6.4